**Geometry (calculated, isolated molecules, Å, at the energy minimum)**

33
C13H11N5O3S
O 2.846 -0.397 1.052
H -1.193 3.678 -4.376
N -2.808 0.540 -1.848
C -1.559 -0.902 -0.395
C 0.770 0.319 -1.210
S 3.266 0.402 3.514
H 1.218 -2.285 4.705
C -3.798 -1.043 -0.526
H -4.738 -1.479 -0.223
H 1.690 0.786 -1.538
C 2.565 -0.643 2.327
H -1.266 -2.715 1.266
O 0.646 2.235 -3.285
C 0.851 -0.776 -0.321
C -1.294 3.983 -3.338
H 2.887 -1.205 -0.777
H -0.446 4.605 -3.064
C -0.315 2.015 -2.586
C 2.501 -0.545 4.736
C -0.310 -1.394 0.119
N 1.827 -1.606 2.784
C -0.409 0.830 -1.691
C 1.792 -1.548 4.166
N -3.893 -0.068 -1.464
H -2.227 4.511 -3.180
H 0.388 -2.488 1.664
N -0.340 -2.467 0.958
C 2.213 -1.259 0.074
O -1.362 2.833 -2.489
H 2.613 -0.312 5.780
H 2.193 -2.277 0.455
N -2.694 -1.506 0.011
C -1.614 0.178 -1.300

Structure: COC(=O)c1cc(COc2nccs2)c(N)c2ncnnc12